Conformers of C=CCc1ccc(CO)s1 (computed, gas phase, atoms numbered as in the SMILES, hydrogens last, ±0.1 kcal/mol)

conformer: shape | energy above the lowest (kcal/mol)
- 1: C1-C2-C3-C4 -120°; C2-C3-C4-C5 -128°; C6-C7-C8-O9 -123°; C7-C8-O9-H20 51° | 0.00
- 2: C1-C2-C3-C4 -4°; C2-C3-C4-C5 95°; C6-C7-C8-O9 117°; C7-C8-O9-H20 -51° | 0.16
- 3: C1-C2-C3-C4 122°; C2-C3-C4-C5 -73°; C6-C7-C8-O9 -118°; C7-C8-O9-H20 51° | 0.64
- 4: C1-C2-C3-C4 -120°; C2-C3-C4-C5 -126°; C6-C7-C8-O9 92°; C7-C8-O9-H20 51° | 0.64
- 5: C1-C2-C3-C4 -5°; C2-C3-C4-C5 97°; C6-C7-C8-O9 -86°; C7-C8-O9-H20 -50° | 0.82